Computed enthalpies of homolysis of COC(=O)C1CCC(C)C1 (isolated molecules, 298.15 K, ±0.5 kcal/mol):

bond  radicals formed                              enthalpy of homolysis (kcal/mol)
C-C   COC(=O)C1C[CH]CC1 + methyl radical ([CH3])   86.8
C-O   methyl radical ([CH3]) + CC1CCC(C([O])=O)C1  87.0
C-H   COC(=O)[C]1CCC(C)C1 + hydrogen atom ([H])    88.6
C-C   CO[C]=O + CC1C[CH]CC1                        90.5
C-H   COC(=O)C1CC[C](C)C1 + hydrogen atom ([H])    95.4
C-H   COC(=O)C1[CH]CC(C)C1 + hydrogen atom ([H])   96.6
C-H   COC(=O)C1[CH]C(C)CC1 + hydrogen atom ([H])   97.0
C-H   COC(=O)C1C[CH]C(C)C1 + hydrogen atom ([H])   97.4
C-H   [CH2]OC(=O)C1CCC(C)C1 + hydrogen atom ([H])  99.2
C-O   methoxy radical (C[O]) + CC1CCC([C]=O)C1     100.0
C-H   [CH2]C1CCC(C(=O)OC)C1 + hydrogen atom ([H])  101.5